**Proton affinities, calculated (gas phase, 298.15 K, from a machine-learned potential, ±0.5 kcal/mol)**

**CC(C)C1CC(C#N)CO1**

ion formed: atom | proton affinity (kcal/mol)
- CC(C)C1CC(C#[NH+])CO1: N | 192.8
- CC(C)C1CC(C#N)C[OH+]1: O | 191.4

**CC(C)C1CC(C(N)=O)CO1**

- CC(C)C1CC(C(N)=[OH+])CO1: O | 218.7

**CC(C)C1CC(C2CC2)CO1**

- CC(C)C1CC(C2CC2)C[OH+]1: O | 205.4

**CC(C)C1CC(CN)CO1**

- CC(C)C1CC(C[NH3+])CO1: N | 227.2

**CC(C)C1CC(CO)CO1**

- CC(C)C1CC(CO)C[OH+]1: O | 212.0

**CC(C)C1CC(F)CO1**

- CC(C)C1CC(F)C[OH+]1: O | 197.3

**CC(C)C1CC(O)CO1**

- CC(C)C1CC(O)C[OH+]1: O | 202.9
- CC(C)C1CC([OH2+])CO1: O | 193.4

**CC(C)C1CC([N+](=O)[O-])CO1**

- CC(C)C1CC([N+](=O)[O-])C[OH+]1: O | 196.0

**CC(C)C1COC(Br)C1**

- CC(C)C1C[OH+]C(Br)C1: O | 190.3

**CC(C)C1COC(C#N)C1**

- CC(C)C1COC(C#[NH+])C1: N | 191.4
- CC(C)C1C[OH+]C(C#N)C1: O | 186.4

**CC(C)C1COC(C(C)C)C1**

- CC(C)C1C[OH+]C(C(C)C)C1: O | 205.3

**CC(C)C1COC(C(F)(F)F)C1**

- CC(C)C1C[OH+]C(C(F)(F)F)C1: O | 189.1